Computed geometry (gas phase, Å, at the energy minimum)

25
C7H13NO4
C -0.28 0.78 1.66
C -0.77 1.83 2.64
H -0.72 -0.90 2.96
H 0.94 -0.32 3.07
H 0.01 2.08 3.37
C 0.42 -1.14 -3.12
O 1.22 -0.75 -2.03
H 0.09 -0.28 -3.70
H 2.04 -0.27 0.07
H 1.02 -1.79 -3.74
N 1.39 0.46 -0.17
C 0.68 0.26 -1.30
H 0.42 -1.28 1.68
H 1.72 1.58 1.53
H -1.08 0.55 0.95
O -1.03 -2.20 -1.50
H -1.06 2.75 2.13
H -2.33 -2.72 -3.32
H -1.63 1.47 3.20
C 0.89 1.35 0.86
H 0.58 2.27 0.37
O -0.28 0.90 -1.65
O -1.58 -2.23 -3.68
C -0.80 -1.90 -2.64
C 0.12 -0.50 2.38

Structure: CC(C)CNC(=O)OCC(=O)O

46
C11H23N7O3S2
C 1.30 -2.15 -2.09
C 1.50 1.72 0.29
H -1.87 -2.86 -1.33
H 0.06 5.04 -2.56
N -0.64 0.19 -0.80
S -4.15 -0.75 1.59
H -1.26 1.94 0.27
H 2.17 -2.39 0.64
H -0.86 -2.30 0.48
N -2.69 -0.72 0.87
H 1.93 -0.10 -0.75
H -1.45 1.97 -1.49
H 2.24 -2.19 -1.54
O -0.21 4.36 0.58
H -1.28 -1.67 -2.51
H -0.02 1.14 3.23
H 1.05 -2.33 2.01
C 0.12 -0.42 0.28
N -0.46 4.50 -1.89
H 1.17 -1.15 -2.51
H -1.56 -0.24 -0.84
N -2.37 -0.05 3.06
H -0.97 -3.39 -2.75
H 1.31 0.15 2.62
N -3.64 -0.25 3.07
C 0.57 2.28 -0.79
C -1.83 -0.31 1.80
H -1.29 4.98 -1.56
H 2.50 2.12 0.15
N 0.19 -2.55 -1.24
H 0.05 -0.59 3.60
H 0.98 2.10 -1.78
C 0.26 0.16 2.84
C -1.05 -2.61 -1.99
H 1.14 2.06 1.26
C 1.52 0.20 0.21
C -0.80 1.64 -0.68
H 2.18 -0.21 0.97
C 0.11 -1.97 0.10
S 0.50 4.05 -0.62
H 0.74 -4.23 0.02
H 1.37 -2.86 -2.91
O 1.81 4.55 -0.87
O 0.97 -4.05 0.94
N -0.50 -0.13 1.62
C 1.16 -2.65 0.97

Structure: CN(C)[C@@H](CO)[C@@]1(N(C)c2nnsn2)CC[C@H](S(N)(=O)=O)CN1

50
C17H32O
C -1.98 -1.43 -2.31
H 0.02 -1.24 -3.15
H -3.30 -1.15 0.29
C 0.06 0.11 1.37
H -2.42 0.76 -0.20
H -0.85 -0.57 3.19
H -4.11 -1.31 -1.91
H -0.96 0.21 -3.35
H -1.44 1.01 -1.61
C -1.98 -2.96 -2.48
C 1.07 0.85 2.25
H 1.62 3.00 0.52
C 2.34 1.22 1.48
C -1.69 -1.72 1.61
H 4.52 2.94 0.89
C -1.51 -1.05 -0.89
H 0.60 1.76 2.66
H -2.16 -3.21 -3.53
C -2.35 -1.69 0.23
H -0.66 1.96 0.62
H -1.02 -3.38 -2.19
C -0.32 1.01 0.20
H 3.48 1.36 3.29
H 2.89 2.17 -0.37
C -0.99 -0.88 -3.35
C 1.99 2.01 0.23
C -3.38 -0.90 -2.61
C -1.15 -0.40 2.16
C -1.48 0.48 -0.66
H 1.33 0.38 -1.03
H -3.41 0.19 -2.54
H -0.86 -2.44 1.59
H -1.94 0.36 2.18
H 2.81 0.28 1.16
H -0.48 -1.44 -0.81
H 1.33 0.22 3.11
H 5.28 2.83 2.48
H 5.50 0.56 2.02
H -2.59 -2.72 -0.03
H -2.42 -2.13 2.32
H 2.85 2.90 2.73
C 4.65 2.29 1.76
H -3.68 -1.18 -3.62
H 0.58 -0.76 0.97
H -1.28 -1.21 -4.35
C 3.31 1.96 2.39
O 5.33 1.14 1.27
H 0.67 1.94 -1.48
C 0.93 1.31 -0.62
H -2.76 -3.44 -1.89

Structure: CC(C)(C)[C@@H]1CCC[C@@H]2C[C@H](CCO)CC[C@H]2C1

50
C17H32O
H 1.94 -1.58 -5.12
C 0.35 0.55 -1.22
H -3.41 1.62 5.04
C -0.45 -0.49 2.48
C -0.14 1.97 2.34
C 0.70 -0.73 -1.98
C -1.54 2.16 5.11
H -1.39 -1.16 -1.77
H 1.38 0.37 0.64
C 0.15 -2.03 0.63
H -0.52 2.95 2.63
C 1.11 -0.47 -3.46
H 0.35 -3.49 -0.93
H -1.01 3.04 4.77
H -1.46 2.12 6.20
O -2.90 2.36 4.72
C -0.15 1.84 0.82
C 2.27 0.53 -3.53
H 1.59 -1.18 -1.52
H 0.45 2.64 0.37
H -0.90 -0.62 -4.29
H 0.57 -0.64 2.85
H 0.83 -2.54 -4.14
H -0.57 -2.33 -2.76
H -1.31 -3.15 -0.49
H -2.00 0.97 2.64
H 1.97 1.54 -3.26
H -1.18 1.99 0.47
H 1.03 1.35 -1.49
H 0.89 1.90 2.71
H 0.24 0.25 -5.31
H 2.44 -2.18 -3.53
C 0.34 0.49 0.31
C -0.46 -1.73 -1.85
H -1.05 -1.30 2.92
H -1.47 0.03 4.89
H -0.06 -2.72 1.45
H 0.09 0.81 4.85
C -0.44 -0.66 0.96
H -0.42 1.03 -3.87
C -0.07 0.08 -4.27
H 2.66 0.57 -4.55
H -0.65 0.87 -1.55
H 3.08 0.22 -2.87
H 1.24 -1.93 0.61
C -0.96 0.85 2.97
H -1.48 -0.62 0.61
C 1.60 -1.77 -4.09
C -0.34 -2.68 -0.67
C -0.94 0.90 4.50

Structure: CC(C)(C)[C@@H]1CCC[C@H]2C[C@@H](CCO)CC[C@@H]2C1

30
C13H14BrNO
C -2.47 2.30 2.09
C 0.48 0.73 -1.23
C 1.24 -0.17 -0.47
C 1.49 0.06 1.00
C 0.21 0.49 -2.57
H 0.09 1.62 -0.75
C -2.25 1.13 1.29
H 2.33 -2.02 -0.56
H -0.98 -1.21 0.65
H 1.13 -1.96 1.67
O -1.01 0.97 3.14
H 1.85 -2.44 -2.93
H 1.17 1.07 1.27
C 0.69 -0.65 -3.20
C -0.73 -0.93 1.67
H 0.17 -0.11 -5.08
H 2.56 -0.00 1.21
N 0.37 -0.93 -4.53
C 1.73 -1.31 -1.11
H 1.03 -1.52 -5.00
H 0.98 -0.75 2.94
H -3.11 3.14 1.88
C -1.36 0.36 1.97
H -1.52 2.74 4.07
C 0.77 -0.96 1.89
C 1.46 -1.55 -2.45
H -2.69 0.90 0.34
C -1.69 2.14 3.20
H -0.39 1.20 -3.13
Br -1.56 -2.35 2.76

Structure: Nc1ccc(CC[C@@H](Br)c2ccco2)cc1

28
C12H13ClO2
H -0.80 -1.79 -3.74
O -0.32 -1.89 -1.79
C 1.36 0.90 -0.62
H -3.59 -2.04 0.90
C 1.29 -1.02 0.99
Cl 1.98 4.82 -0.15
C -2.35 -0.47 1.56
C -1.21 -1.45 -2.80
H 1.85 0.93 2.73
C 0.38 -1.85 0.45
O -1.90 -2.10 -0.18
C 1.52 2.26 -0.89
H 2.12 3.35 2.27
H -1.41 0.06 1.51
C 1.75 1.30 1.71
C 1.78 3.13 0.17
H -2.20 -1.88 -2.65
C 1.46 0.41 0.68
H 1.20 0.21 -1.44
H 1.95 -1.42 1.75
H 0.36 -2.89 0.75
C 1.90 2.66 1.47
H -3.08 -0.14 2.28
H -1.29 -0.36 -2.79
C -0.68 -1.45 -0.52
C -2.65 -1.52 0.80
H -0.86 -0.37 -0.53
H 1.46 2.64 -1.89

Structure: C=CO[C@@H](/C=C\c1ccc(Cl)cc1)OC